## Reaction thermochemistry (calculated, isolated molecules, 298.15 K, machine-learned potential, ±0.6 kcal/mol)

| reaction | type | reaction enthalpy (kcal/mol) | Gibbs energy of reaction (kcal/mol) |
| --- | --- | --- | --- |
| CC(CCl)c1nnsn1 + Cl ⇌ CC(C)c1nnsn1 + ClCl | reverse of the chlorination of a saturated carbon | 27.9 | 27.4 |
| O=Cc1nnc(F)nc1[N+](=O)[O-] + O ⇌ O=Cc1cnc(F)nn1 + O[N+](=O)[O-] | reverse of the nitration of the aromatic ring with nitric acid | 17.6 | 16.4 |
| OCCCC#CCBr ⇌ C=CCC#CCBr + O | reverse of the addition of water to the C=C bond | 9.6 | -1.5 |